# Reaction energies (calculated, gas phase, 298.15 K, machine-learned potential, ±0.6 kcal/mol)

| reaction | type | ΔH (kcal/mol) | Gibbs energy of reaction (kcal/mol) |
| --- | --- | --- | --- |
| COC1CCN(N)CC1 + chlorine (ClCl) -> NN1CCC(OCCl)CC1 + hydrogen chloride (Cl) | chlorination of a saturated carbon | -32.7 | -31.8 |
| COC1CCN(N)CC1 + chlorine (ClCl) -> COC1CCN(N)CC1Cl + hydrogen chloride (Cl) | chlorination of a saturated carbon | -29.6 | -29.0 |
| CCC1COCO1 + chlorine (ClCl) -> CCC1OCOC1Cl + hydrogen chloride (Cl) | chlorination of a saturated carbon | -33.6 | -32.6 |
| CCC1COCO1 + chlorine (ClCl) -> ClCCC1COCO1 + hydrogen chloride (Cl) | chlorination of a saturated carbon | -28.7 | -28.1 |
| CCC1COCO1 + methane (C) -> ethane (CC) + CC1COCO1 | exchange of groups with methane | 2.7 | 1.9 |
| COC(=O)NC(N)=O + water (O) -> COC(N)=O + NC(=O)O | hydrolysis of the C(=O)-N bond | 1.5 | 0.1 |
| COC(=O)NC(N)=O + chlorine (ClCl) -> NC(=O)NC(=O)OCCl + hydrogen chloride (Cl) | chlorination of a saturated carbon | -27.7 | -27.0 |
| COC(=O)NC(N)=O + water (O) -> COC(=O)NC(=O)O + ammonia (N) | hydrolysis of the C(=O)-N bond | 3.5 | 4.2 |
| COC(=O)NC(N)=O + water (O) -> methanol (CO) + NC(=O)NC(=O)O | hydrolysis of the C(=O)-O bond | 4.8 | 3.8 |
| Nc1cc(CO)n[nH]1 + chlorine (ClCl) -> Nc1cc(C(O)Cl)n[nH]1 + hydrogen chloride (Cl) | chlorination of a saturated carbon | -33.6 | -32.7 |
| Nc1cc(CO)n[nH]1 + nitric acid (O[N+](=O)[O-]) -> Nc1[nH]nc(CO)c1[N+](=O)[O-] + water (O) | nitration of the aromatic ring with nitric acid | -35.0 | -32.1 |
| Nc1cc(CO)n[nH]1 + methane (C) -> methanol (CO) + Cc1cc(N)[nH]n1 | exchange of groups with methane | 5.0 | 2.9 |
| Nc1cc(CO)n[nH]1 -> Nc1cc(C=O)n[nH]1 + hydrogen ([H][H]) | loss of hydrogen from the alcohol | 14.8 | 6.6 |
| Nc1cc(CO)n[nH]1 + chlorine (ClCl) -> Nc1[nH]nc(CO)c1Cl + hydrogen chloride (Cl) | chlorination of the aromatic ring | -27.3 | -27.0 |
| CC(=O)C(C)CCO + hydrogen cyanide (C#N) -> CC(CCO)C(C)(O)C#N | addition of hydrogen cyanide to the carbonyl group | -12.1 | 0.4 |
| CC(=O)C(C)CCO + methylamine (CN) -> CN=C(C)C(C)CCO + water (O) | imine formation with methylamine | 1.1 | 2.5 |
| CC(=O)C(C)CCO + methanol (CO) -> COC(C)(O)C(C)CCO | addition of methanol to the carbonyl group | -6.9 | 7.6 |
| CC(=O)C(C)CCO -> C=CC(C)C(C)=O + water (O) | loss of water | 10.1 | -1.8 |
| CC(=O)C(C)CCO + methane (C) -> CC(=O)C(C)C + ethanol (CCO) | exchange of groups with methane | 4.5 | 1.6 |
| CC(=O)C(C)CCO + hydroxylamine (NO) -> CC(=NO)C(C)CCO + water (O) | oxime formation | -9.3 | -7.1 |
| CC(=O)C(C)CCO + water (O) -> CC(CCO)C(C)(O)O | hydration of the carbonyl group | -3.4 | 9.5 |
| CC(=O)C(C)CCO + chlorine (ClCl) -> CC(CCO)C(=O)CCl + hydrogen chloride (Cl) | chlorination of a saturated carbon | -25.5 | -24.8 |
| N#CCC(=O)C=CCF + 1,3-butadiene (C=CC=C) -> N#CCC(=O)C1CC=CCC1CF | Diels-Alder reaction with 1,3-butadiene | -40.3 | -25.0 |
| N#CCC(=O)C=CCF + water (O) -> N#CCC(=O)CC(O)CF | addition of water to the C=C bond | -11.3 | 0.6 |
| N#CCC(=O)C=CCF + methane (C) -> CCC#N + O=CC=CCF | exchange of groups with methane | 4.9 | 3.2 |
| N#CCC(=O)C=CCF + water (O) -> N#CCC(O)(O)C=CCF | hydration of the carbonyl group | -6.0 | 5.9 |
| N#CCC(=O)C=CCF + hydrogen chloride (Cl) -> N#CCC(=O)C(Cl)CCF | addition of hydrogen chloride to the C=C bond | -12.6 | -1.5 |
| N#CCC(=O)C=CCF + methanol (CO) -> COC(O)(C=CCF)CC#N | addition of methanol to the carbonyl group | -10.2 | 2.9 |
| N#CCC(=O)C=CCF + hydroxylamine (NO) -> N#CCC(C=CCF)=NO + water (O) | oxime formation | -12.3 | -10.4 |
| N#CCC(=O)C=CCF + chlorine (ClCl) -> N#CC(Cl)C(=O)C=CCF + hydrogen chloride (Cl) | chlorination of a saturated carbon | -21.4 | -20.7 |
| Fc1cc(Cl)n[nH]1 + chlorine (ClCl) -> Fc1[nH]nc(Cl)c1Cl + hydrogen chloride (Cl) | chlorination of the aromatic ring | -23.1 | -22.7 |
| Fc1cc(Cl)n[nH]1 + nitric acid (O[N+](=O)[O-]) -> O=[N+]([O-])c1c(Cl)n[nH]c1F + water (O) | nitration of the aromatic ring with nitric acid | -20.2 | -18.9 |
| Sc1cc(Br)[nH]n1 + hydrogen chloride (Cl) -> Sc1cc(Cl)[nH]n1 + hydrogen bromide (Br) | exchange of bromine for chlorine | 1.2 | 1.3 |
| Sc1cc(Br)[nH]n1 + nitric acid (O[N+](=O)[O-]) -> O=[N+]([O-])c1c(S)n[nH]c1Br + water (O) | nitration of the aromatic ring with nitric acid | -25.0 | -23.0 |
| Sc1cc(Br)[nH]n1 + chlorine (ClCl) -> Sc1n[nH]c(Br)c1Cl + hydrogen chloride (Cl) | chlorination of the aromatic ring | -25.4 | -25.1 |
| CC(=O)OCC=NO + chlorine (ClCl) -> CC(=O)OC(Cl)C=NO + hydrogen chloride (Cl) | chlorination of a saturated carbon | -28.6 | -28.0 |
| CC(=O)OCC=NO + methane (C) -> ethane (CC) + O=COCC=NO | exchange of groups with methane | 10.2 | 10.0 |
| CC(=O)OCC=NO + chlorine (ClCl) -> O=C(CCl)OCC=NO + hydrogen chloride (Cl) | chlorination of a saturated carbon | -22.2 | -21.2 |
| CC(=O)OCC=NO + methane (C) -> C=NO + ethyl acetate (CCOC(C)=O) | exchange of groups with methane | 4.1 | 2.2 |
| CC(=O)OCC=NO + hydrogen ([H][H]) -> CC(=O)OCCNO | hydrogenation of the C=N bond | -18.7 | -8.7 |
| CC(=O)OCC=NO + water (O) -> acetic acid (CC(=O)O) + OCC=NO | hydrolysis of the C(=O)-O bond | 2.7 | 1.5 |
| COC(=O)OCC(=O)O + water (O) -> COC(=O)O + O=C(O)CO | hydrolysis of the C(=O)-O bond | 0.7 | -0.8 |
| COC(=O)OCC(=O)O + methanol (CO) -> COC(=O)COC(=O)OC + water (O) | esterification with methanol | -5.2 | -4.0 |
| COC(=O)OCC(=O)O + methane (C) -> acetic acid (CC(=O)O) + dimethyl carbonate (COC(=O)OC) | exchange of groups with methane | 1.0 | -1.4 |
| COC(=O)OCC(=O)O + chlorine (ClCl) -> O=C(O)COC(=O)OCCl + hydrogen chloride (Cl) | chlorination of a saturated carbon | -26.9 | -26.1 |
| COC(=O)OCC(=O)O + methylamine (CN) -> CNC(=O)COC(=O)OC + water (O) | condensation of the acid with methylamine | -8.7 | -8.5 |
| COC(=O)OCC(=O)O + methane (C) -> CCOC(=O)OC + formic acid (O=CO) | exchange of groups with methane | 5.4 | 3.1 |
| COC(=O)OCC(=O)O -> dimethyl carbonate (COC(=O)OC) + carbon dioxide (O=C=O) | loss of carbon dioxide | -8.1 | -18.5 |
| COC(=O)OCC(=O)O + chlorine (ClCl) -> COC(=O)OC(Cl)C(=O)O + hydrogen chloride (Cl) | chlorination of a saturated carbon | -23.9 | -23.4 |
| Cc1nnc(Cl)n1C + chlorine (ClCl) -> Cc1nnc(Cl)n1CCl + hydrogen chloride (Cl) | chlorination of a saturated carbon | -26.8 | -25.7 |
| Cc1nnc(Cl)n1C + chlorine (ClCl) -> Cn1c(Cl)nnc1CCl + hydrogen chloride (Cl) | chlorination of a saturated carbon | -25.4 | -24.7 |
| [SiH3]C(Br)CBr + hydrogen chloride (Cl) -> [SiH3]C(Br)CCl + hydrogen bromide (Br) | exchange of bromine for chlorine | 2.4 | 2.4 |
| [SiH3]C(Br)CBr + chlorine (ClCl) -> [SiH3]C(Br)C(Cl)Br + hydrogen chloride (Cl) | chlorination of a saturated carbon | -25.0 | -24.1 |
| [SiH3]C(Br)CBr -> [SiH3]C=CBr + hydrogen bromide (Br) | loss of hydrogen bromide | 15.6 | 5.0 |
| [SiH3]C(Br)CBr + hydrogen chloride (Cl) -> [SiH3]C(Cl)CBr + hydrogen bromide (Br) | exchange of bromine for chlorine | 3.1 | 3.1 |
| [SiH3]C(Br)CBr -> C=C([SiH3])Br + hydrogen bromide (Br) | loss of hydrogen bromide | 15.4 | 4.9 |
| [SiH3]C(Br)CBr + ammonia (N) -> NCC([SiH3])Br + hydrogen bromide (Br) | exchange of bromine for amino | 3.2 | 4.2 |
| [SiH3]C(Br)CBr + methane (C) -> bromoethane (CCBr) + [SiH3]CBr | exchange of groups with methane | 2.8 | 0.8 |
| [SiH3]C(Br)CBr + chlorine (ClCl) -> [SiH3]C(Cl)(Br)CBr + hydrogen chloride (Cl) | chlorination of a saturated carbon | -25.4 | -24.5 |